Bond dissociation enthalpies, calculated (isolated molecules, 298.15 K, some bonds left out, ±3 kJ/mol)

N#Cc1cccc2cc([N+](=O)[O-])[nH]c12

| bond | radicals formed | bond dissociation enthalpy (kJ/mol) |
| --- | --- | --- |
| C-C | [C]#N + O=[N+]([O-])c1cc2ccc[c]c2[nH]1 | 564 |
| C-H | N#Cc1[c]ccc2cc([N+](=O)[O-])[nH]c12 + [H] | 481 |
| C-H | N#Cc1c[c]cc2cc([N+](=O)[O-])[nH]c12 + [H] | 477 |
| C-H | N#Cc1cc[c]c2cc([N+](=O)[O-])[nH]c12 + [H] | 477 |
| C-H | N#Cc1cccc2[c]c([N+](=O)[O-])[nH]c12 + [H] | 512 |
| N-H | N#Cc1cccc2c1[N]C([N+](=O)[O-])=C2 + [H] | 413 |
| C-N | N#Cc1cccc2c[c][nH]c12 + O=[N+][O-] | 324 |

NC(=O)c1cc2cccc(-c3ccccc3)c2[nH]1

| bond | radicals formed | bond dissociation enthalpy (kJ/mol) |
| --- | --- | --- |
| C-N | [NH2] + O=[C]c1cc2cccc(-c3ccccc3)c2[nH]1 | 419 |
| C-C | N[C]=O + [c]1cc2cccc(-c3ccccc3)c2[nH]1 | 464 |
| N-H | [NH]C(=O)c1cc2cccc(-c3ccccc3)c2[nH]1 + [H] | 464 |
| C-H | NC(=O)c1[c]c2cccc(-c3ccccc3)c2[nH]1 + [H] | 498 |
| C-H | NC(=O)c1cc2[c]ccc(-c3ccccc3)c2[nH]1 + [H] | 474 |
| C-H | NC(=O)c1cc2c[c]cc(-c3ccccc3)c2[nH]1 + [H] | 473 |
| C-H | NC(=O)c1cc2cc[c]c(-c3ccccc3)c2[nH]1 + [H] | 473 |
| C-H | NC(=O)c1cc2cccc(-c3[c]cccc3)c2[nH]1 + [H] | 468 |
| C-H | NC(=O)c1cc2cccc(-c3c[c]ccc3)c2[nH]1 + [H] | 471 |
| C-H | NC(=O)c1cc2cccc(-c3cc[c]cc3)c2[nH]1 + [H] | 473 |
| N-H | NC(=O)C1=Cc2cccc(-c3ccccc3)c2[N]1 + [H] | 385 |